**Conformers, computed (isolated molecules, atoms numbered as in the SMILES, hydrogens last, ±0.4 kJ/mol)**

**O=C(OO)C1CCCC1**

conformer: shape, relative energy (kJ/mol)
1: O1-C2-O3-O4 0°; C2-O3-O4-H10 0°; O1-C2-C5-C6 66°; hydrogen bond O4-H···O1 1.83 Å, 0.0
2: O1-C2-O3-O4 0°; C2-O3-O4-H10 1°; O1-C2-C5-C6 60°; hydrogen bond O4-H···O1 1.83 Å, 0.0
3: O1-C2-O3-O4 -1°; C2-O3-O4-H10 2°; O1-C2-C5-C6 86°; hydrogen bond O4-H···O1 1.83 Å, 2.3
4: O1-C2-O3-O4 0°; C2-O3-O4-H10 -1°; O1-C2-C5-C6 -173°; hydrogen bond O4-H···O1 1.82 Å, 7.2

19
O=C(OO)C1CCCC1 conformer 1, 0.0 kJ/mol
O -0.213 -2.220 0.259
C 0.291 -1.351 0.932
O 0.783 -1.600 2.161
O 0.601 -2.985 2.505
C 0.430 0.095 0.574
C -0.974 0.761 0.482
C -1.182 1.046 -1.006
C 0.227 1.355 -1.499
C 1.064 0.268 -0.826
H 0.164 -3.304 1.687
H 1.030 0.577 1.343
H -1.757 0.135 0.907
H -0.955 1.694 1.044
H -1.892 1.852 -1.180
H -1.554 0.150 -1.506
H 0.321 1.341 -2.584
H 0.535 2.342 -1.148
H 0.958 -0.664 -1.381
H 2.123 0.507 -0.764

19
O=C(OO)C1CCCC1 conformer 2, 0.0 kJ/mol
O -1.021 -1.989 0.407
C -1.363 -0.976 -0.157
O -2.575 -0.857 -0.731
O -3.330 -2.070 -0.566
C -0.556 0.274 -0.320
C 0.748 -0.014 -1.101
C 1.800 0.846 -0.404
C 1.425 0.696 1.066
C -0.100 0.831 1.058
H -2.682 -2.603 -0.058
H -1.166 1.005 -0.847
H 1.011 -1.066 -0.984
H 0.640 0.195 -2.164
H 2.816 0.527 -0.629
H 1.698 1.890 -0.710
H 1.705 -0.301 1.411
H 1.905 1.425 1.716
H -0.570 0.306 1.887
H -0.386 1.880 1.124

19
O=C(OO)C1CCCC1 conformer 3, 2.3 kJ/mol
O -0.455 -0.628 -1.872
C -1.024 0.108 -1.101
O -1.940 1.004 -1.520
O -2.078 0.951 -2.952
C -0.821 0.208 0.382
C 0.343 1.174 0.671
C 1.588 0.331 0.399
C 1.216 -1.089 0.867
C -0.327 -1.124 0.961
H -1.449 0.228 -3.154
H -1.752 0.552 0.828
H 0.294 2.089 0.083
H 0.292 1.450 1.726
H 2.467 0.723 0.906
H 1.800 0.325 -0.670
H 1.657 -1.307 1.838
H 1.585 -1.836 0.169
H -0.754 -1.976 0.438
H -0.644 -1.181 2.002

19
O=C(OO)C1CCCC1 conformer 4, 7.2 kJ/mol
O 0.129 2.649 0.087
C 0.046 1.558 0.600
O -0.793 1.329 1.628
O -1.511 2.528 1.963
C 0.832 0.339 0.192
C 0.421 -0.962 0.893
C -0.672 -1.521 -0.013
C -0.090 -1.298 -1.408
C 0.617 0.068 -1.326
H -1.121 3.144 1.306
H 1.870 0.605 0.395
H 0.113 -0.817 1.924
H 1.276 -1.640 0.888
H -0.907 -2.563 0.192
H -1.586 -0.938 0.116
H 0.638 -2.082 -1.622
H -0.841 -1.325 -2.196
H 0.013 0.860 -1.764
H 1.566 0.067 -1.856

**COCCC(=O)N(C)Cc1ccc(N)cc1**

1: C1-O2-C3-C4 -173°; O2-C3-C4-C5 69°; C3-C4-C5-O6 77°; C4-C5-N7-C8 13°; C5-N7-C9-C10 -96°, 0.0
2: C1-O2-C3-C4 177°; O2-C3-C4-C5 -68°; C3-C4-C5-O6 -76°; C4-C5-N7-C8 175°; C5-N7-C9-C10 97°, 2.0
3: C1-O2-C3-C4 176°; O2-C3-C4-C5 -70°; C3-C4-C5-O6 -81°; C4-C5-N7-C8 4°; C5-N7-C9-C10 -100°, 2.6
4: C1-O2-C3-C4 180°; O2-C3-C4-C5 178°; C3-C4-C5-O6 0°; C4-C5-N7-C8 -177°; C5-N7-C9-C10 -95°, 3.0
5: C1-O2-C3-C4 167°; O2-C3-C4-C5 -75°; C3-C4-C5-O6 -18°; C4-C5-N7-C8 13°; C5-N7-C9-C10 -93°, 4.5

**CC1(CC#N)OCCO1**

1: C1-C2-C3-C4 -176°, 0.0
2: C1-C2-C3-C4 -55°, 3.9
3: C1-C2-C3-C4 61°, 4.8

18
CC1(CC#N)OCCO1 conformer 1, 0.0 kJ/mol
C -0.425 -1.931 0.125
C -0.270 -0.448 -0.132
C -1.242 0.029 -1.216
C -1.037 1.440 -1.533
N -0.855 2.555 -1.775
O 1.067 -0.189 -0.514
C 1.560 0.877 0.297
C 0.729 0.729 1.553
O -0.528 0.310 1.034
H 0.224 -2.218 0.949
H -1.456 -2.165 0.385
H -0.138 -2.495 -0.760
H -2.264 -0.114 -0.870
H -1.093 -0.562 -2.119
H 2.623 0.718 0.450
H 1.387 1.838 -0.188
H 1.142 -0.032 2.220
H 0.577 1.656 2.096

18
CC1(CC#N)OCCO1 conformer 2, 3.9 kJ/mol
C 0.276 -1.710 -0.565
C -0.085 -0.354 -0.008
C -1.589 -0.184 0.243
C -2.394 -0.462 -0.944
N -3.023 -0.694 -1.884
O 0.386 0.641 -0.893
C 0.951 1.673 -0.097
C 1.525 0.886 1.059
O 0.540 -0.124 1.248
H 1.358 -1.788 -0.630
H -0.102 -2.495 0.088
H -0.152 -1.833 -1.558
H -1.774 0.837 0.571
H -1.890 -0.855 1.047
H 1.689 2.197 -0.697
H 0.183 2.374 0.240
H 1.617 1.449 1.984
H 2.487 0.441 0.796

18
CC1(CC#N)OCCO1 conformer 3, 4.8 kJ/mol
C 0.410 -0.617 -1.613
C -0.122 -0.209 -0.259
C -1.077 -1.240 0.347
C -0.440 -2.537 0.561
N 0.065 -3.566 0.710
O -0.821 1.021 -0.391
C -0.315 1.913 0.596
C 1.100 1.413 0.775
O 0.925 0.007 0.669
H -0.407 -0.687 -2.329
H 1.115 0.135 -1.960
H 0.916 -1.578 -1.546
H -1.439 -0.857 1.300
H -1.928 -1.369 -0.320
H -0.886 1.831 1.524
H -0.387 2.925 0.207
H 1.756 1.784 -0.017
H 1.535 1.628 1.746

**FC[C@H](F)C(F)F**

1: F1-C2-C3-F4 -73°; C2-C3-C5-F6 -70°, 0.0
2: F1-C2-C3-F4 -176°; C2-C3-C5-F6 62°, 3.7
3: F1-C2-C3-F4 -72°; C2-C3-C5-F6 175°, 6.8
4: F1-C2-C3-F4 -167°; C2-C3-C5-F6 -71°, 6.9

11
FC[C@H](F)C(F)F conformer 1, 0.0 kJ/mol
F 0.767 1.982 -1.132
C 0.179 0.740 -1.001
C 0.369 0.255 0.411
F 1.683 -0.117 0.610
C -0.494 -0.950 0.726
F -1.790 -0.556 0.782
F -0.391 -1.875 -0.257
H -0.883 0.833 -1.225
H 0.652 0.057 -1.702
H 0.130 1.049 1.118
H -0.221 -1.418 1.669

11
FC[C@H](F)C(F)F conformer 2, 3.7 kJ/mol
F -1.405 -0.222 -1.429
C -0.965 0.711 -0.506
C -0.206 -0.024 0.577
F 0.154 0.895 1.533
C 1.039 -0.697 0.040
F 1.888 0.232 -0.457
F 1.676 -1.342 1.042
H -0.322 1.427 -1.012
H -1.827 1.217 -0.079
H -0.836 -0.785 1.039
H 0.804 -1.412 -0.747

11
FC[C@H](F)C(F)F conformer 3, 6.8 kJ/mol
F -2.311 0.172 -0.702
C -1.256 -0.197 0.105
C 0.037 0.215 -0.548
F 0.285 -0.590 -1.632
C 1.197 0.108 0.419
F 2.353 0.385 -0.217
F 1.284 -1.155 0.904
H -1.373 0.299 1.069
H -1.279 -1.276 0.237
H -0.029 1.247 -0.898
H 1.091 0.792 1.262

11
FC[C@H](F)C(F)F conformer 4, 6.9 kJ/mol
F 1.165 0.854 1.478
C 0.066 0.043 1.291
C -0.521 0.314 -0.079
F -1.768 -0.282 -0.120
C 0.273 -0.261 -1.235
F 1.423 0.433 -1.381
F 0.597 -1.552 -0.987
H 0.373 -0.995 1.391
H -0.682 0.285 2.043
H -0.637 1.386 -0.234
H -0.288 -0.226 -2.167

**CC(C)(C)[C@H]1c2ccccc2S[C@H]1CNC1CNNC1**

1: C1-C2-C5-C6 73°; S12-C13-C14-N15 -58°; C13-C14-N15-C16 -179°; C14-N15-C16-C17 -165°, 0.0
2: C1-C2-C5-C6 71°; S12-C13-C14-N15 61°; C13-C14-N15-C16 -180°; C14-N15-C16-C17 -166°, 8.4
3: C1-C2-C5-C6 -51°; S12-C13-C14-N15 66°; C13-C14-N15-C16 -176°; C14-N15-C16-C17 -177°, 9.1
4: C1-C2-C5-C6 74°; S12-C13-C14-N15 -55°; C13-C14-N15-C16 -69°; C14-N15-C16-C17 78°, 14.0
5: C1-C2-C5-C6 -48°; S12-C13-C14-N15 -60°; C13-C14-N15-C16 179°; C14-N15-C16-C17 -178°, 18.0

**C[S@](=O)[C@@H](Br)CCc1ccc(C(F)(F)F)cc1**

1: C1-S2-C4-Br5 -70°; S2-C4-C6-C7 164°; C4-C6-C7-C8 -56°; C6-C7-C8-C9 -67°; C10-C11-C12-F13 152°, 0.0
2: C1-S2-C4-Br5 56°; S2-C4-C6-C7 173°; C4-C6-C7-C8 -56°; C6-C7-C8-C9 -73°; C10-C11-C12-F13 -28°, 1.8
3: C1-S2-C4-Br5 -76°; S2-C4-C6-C7 65°; C4-C6-C7-C8 62°; C6-C7-C8-C9 -105°; C10-C11-C12-F13 149°, 2.3
4: C1-S2-C4-Br5 -72°; S2-C4-C6-C7 161°; C4-C6-C7-C8 178°; C6-C7-C8-C9 -95°; C10-C11-C12-F13 -112°, 2.7